**Isomers (computed, isolated molecules, 298.15 K)**

C11H11NO4S (±0.3 kcal/mol):

isomer: enthalpy above the lowest of these (kcal/mol)
CSC(=O)/C=C\[C@@H](O)c1ccc([N+](=O)[O-])cc1: 0.0
CSC(=O)/C=C/[C@@H](O)c1ccc([N+](=O)[O-])cc1: 0.4

C6H8O2 (±0.4 kcal/mol):

C=C[C@@H]1CCC(=O)O1: 0.0
C=C(O)/C=C\C(C)=O: 13.7
C=C(C)[C@@H]1COC1=O: 14.3
C/C(C=O)=C\[C@@H]1CO1: 37.3

C13H20N5OPS (±0.9 kcal/mol):

CP(C)[C@@H]1NCC[C@@](C)([C@@H](O)c2cc3cnnnc3[nH]2)S1: 0.0
CN(C)[C@@](c1ccsn1)(c1cnnc(N)c1CO)P(C)C: 0.7

C13H18FN3O (±0.3 kcal/mol):

NN[C@@H]1CCOCC[C@]1(F)/C=N/c1ccccc1: 0.0
NN[C@@H]1CCOCC[C@@]1(F)/C=N/c1ccccc1: 0.7
NN[C@@H]1CCOCC[C@@]1(F)/C=N\c1ccccc1: 6.0
NN[C@@H]1CCOCC[C@]1(F)/C=N\c1ccccc1: 7.2

C11H13NO3 (±0.7 kcal/mol):

CC(=O)N[C@@H](CC(=O)O)c1ccccc1: 0.0
O=C(Nc1ccccc1)[C@@H]1CCOCO1: 29.1
NCCC(=O)/C=C(\O)Oc1ccccc1: 33.9
COc1ccc(C(=O)C(=O)N(C)C)cc1: 39.0
CN(COc1ccccc1)C(=O)CC=O: 39.8
CC(C)(C)c1cc(C=O)cc([N+](=O)[O-])c1: 86.9

C7H13NO5S (±0.6 kcal/mol):

CC(=O)OCN(C)C(=O)CS(C)(=O)=O: 0.0
CC(=O)OCC(=O)N(C)CS(C)(=O)=O: 3.0
COC(=O)CN(C)C(=O)CS(C)(=O)=O: 5.6
CC(=O)O[C@@H]1CN(S(C)(=O)=O)CCO1: 12.3

C11H11ClO2S (±0.2 kcal/mol):

C[S@@](=O)/C=C/C(=O)Cc1ccc(Cl)cc1: 0.0
C[S@@](=O)/C=C\C(=O)Cc1ccc(Cl)cc1: 2.3

C9H11F3N2O3 (±0.7 kcal/mol):

CCOc1nc[nH]c1C(=O)[C@@H](CO)C(F)(F)F: 0.0
COCc1nc(OC(F)(F)F)n(C)c1C(C)=O: 11.1
COc1cc(NCOC(F)(F)F)ccc1NO: 44.4